## Conformers (computed, gas phase, atoms numbered as in the SMILES, hydrogens last, ±0.4 kJ/mol)

### CC(=O)[C@H]1CC[C@@H]2NCC[C@@H](S(C)(=O)=O)O[C@@H]2CC1

conformer: shape | energy above the lowest (kJ/mol)
1: C1-C2-C4-C5 160°; C10-C11-S12-C13 -177° | 0.00
2: C1-C2-C4-C5 -43°; C10-C11-S12-C13 -175° | 2.49
3: C1-C2-C4-C5 -178°; C10-C11-S12-C13 -178° | 6.58
4: C1-C2-C4-C5 143°; C10-C11-S12-C13 178° | 8.97
5: C1-C2-C4-C5 -55°; C10-C11-S12-C13 177° | 13.98

### CC[C@@]1(SCn2ccnc2CO)CCCNCC1

1: C1-C2-C3-S4 -47°; C2-C3-S4-C5 -55°; C3-S4-C5-N6 -81°; S4-C5-N6-C7 -39°; N9-C10-C11-O12 111° | 0.00
2: C1-C2-C3-S4 -65°; C2-C3-S4-C5 -73°; C3-S4-C5-N6 72°; S4-C5-N6-C7 46°; N9-C10-C11-O12 -8°; hydrogen bond O12-H···N9 2.05 Å | 5.43
3: C1-C2-C3-S4 -66°; C2-C3-S4-C5 -74°; C3-S4-C5-N6 154°; S4-C5-N6-C7 94°; N9-C10-C11-O12 116° | 7.80
4: C1-C2-C3-S4 -58°; C2-C3-S4-C5 -53°; C3-S4-C5-N6 -67°; S4-C5-N6-C7 113°; N9-C10-C11-O12 113° | 8.21
5: C1-C2-C3-S4 -58°; C2-C3-S4-C5 -55°; C3-S4-C5-N6 -72°; S4-C5-N6-C7 116°; N9-C10-C11-O12 6°; hydrogen bond O12-H···N9 2.06 Å | 9.84

### COCOCOCc1ccc(C(F)(F)F)cc1

1: C1-O2-C3-O4 -67°; O2-C3-O4-C5 -71°; C3-O4-C5-O6 -70°; O4-C5-O6-C7 -65°; C5-O6-C7-C8 -176° | 0.00
2: C1-O2-C3-O4 -71°; O2-C3-O4-C5 -88°; C3-O4-C5-O6 66°; O4-C5-O6-C7 66°; C5-O6-C7-C8 -168° | 2.37
3: C1-O2-C3-O4 -66°; O2-C3-O4-C5 -65°; C3-O4-C5-O6 -155°; O4-C5-O6-C7 61°; C5-O6-C7-C8 59° | 6.84
4: C1-O2-C3-O4 -69°; O2-C3-O4-C5 -169°; C3-O4-C5-O6 -72°; O4-C5-O6-C7 -66°; C5-O6-C7-C8 92° | 7.29
5: C1-O2-C3-O4 -66°; O2-C3-O4-C5 169°; C3-O4-C5-O6 66°; O4-C5-O6-C7 64°; C5-O6-C7-C8 66° | 7.72

### N#Cc1ccc(CC(=O)C(=O)CCCl)cc1

1: C5-C6-C7-C8 -100°; C6-C7-C8-O9 -104°; C7-C8-C10-O11 25°; C8-C10-C12-C13 57°; C10-C12-C13-Cl14 55° | 0.00
2: C5-C6-C7-C8 101°; C6-C7-C8-O9 100°; C7-C8-C10-O11 -13°; C8-C10-C12-C13 180°; C10-C12-C13-Cl14 180° | 3.00
3: C5-C6-C7-C8 98°; C6-C7-C8-O9 96°; C7-C8-C10-O11 -7°; C8-C10-C12-C13 163°; C10-C12-C13-Cl14 -72° | 3.03
4: C5-C6-C7-C8 79°; C6-C7-C8-O9 -95°; C7-C8-C10-O11 3°; C8-C10-C12-C13 -161°; C10-C12-C13-Cl14 71° | 3.10

### CC(=O)CO/C=C/NC(C)=O

1: C1-C2-C4-O5 4°; C2-C4-O5-C6 -180°; C4-O5-C6-C7 0°; C6-C7-N8-C9 -179°; C7-N8-C9-C10 178° | 0.00
2: C1-C2-C4-O5 25°; C2-C4-O5-C6 75°; C4-O5-C6-C7 -3°; C6-C7-N8-C9 -179°; C7-N8-C9-C10 -178° | 1.67
3: C1-C2-C4-O5 -2°; C2-C4-O5-C6 -179°; C4-O5-C6-C7 -1°; C6-C7-N8-C9 -1°; C7-N8-C9-C10 -178° | 3.32
4: C1-C2-C4-O5 -167°; C2-C4-O5-C6 73°; C4-O5-C6-C7 2°; C6-C7-N8-C9 -177°; C7-N8-C9-C10 -179° | 4.85
5: C1-C2-C4-O5 -4°; C2-C4-O5-C6 -176°; C4-O5-C6-C7 -141°; C6-C7-N8-C9 -177°; C7-N8-C9-C10 177° | 7.26

### CC(=O)CO/C=C\NC(C)=O

1: C1-C2-C4-O5 -173°; C2-C4-O5-C6 88°; C4-O5-C6-C7 -117°; C6-C7-N8-C9 -177°; C7-N8-C9-C10 -172°; hydrogen bond N8-H···O3 2.14 Å | 0.00
2: C1-C2-C4-O5 173°; C2-C4-O5-C6 -88°; C4-O5-C6-C7 116°; C6-C7-N8-C9 179°; C7-N8-C9-C10 173°; hydrogen bond N8-H···O3 2.12 Å | 0.10
3: C1-C2-C4-O5 20°; C2-C4-O5-C6 77°; C4-O5-C6-C7 -155°; C6-C7-N8-C9 -180°; C7-N8-C9-C10 179° | 2.64
4: C1-C2-C4-O5 -12°; C2-C4-O5-C6 170°; C4-O5-C6-C7 152°; C6-C7-N8-C9 -179°; C7-N8-C9-C10 -180° | 6.08
5: C1-C2-C4-O5 177°; C2-C4-O5-C6 72°; C4-O5-C6-C7 155°; C6-C7-N8-C9 -178°; C7-N8-C9-C10 179° | 8.64